## Bond dissociation enthalpy by substituent (calculated, isolated molecules, 298.15 K, ±0.5 kcal/mol)

| substituent | molecule | product | bond dissociation enthalpy (kcal/mol) |
| --- | --- | --- | --- |
| isopropyl | CC(C)CC(C)(O)C#N | CC(C)CC(C)([O])C#N + [H] | 105.8 |
| phenyl | CC(O)(C#N)Cc1ccccc1 | CC([O])(C#N)Cc1ccccc1 + [H] | 109.0 |
| amino | CC(O)(C#N)CN | CC([O])(C#N)CN + [H] | 109.2 |
| ethynyl | C#CCC(C)(O)C#N | C#CCC(C)([O])C#N + [H] | 109.7 |
| chloro | CC(O)(C#N)CCl | CC([O])(C#N)CCl + [H] | 110.4 |

| substituent | molecule | product | bond dissociation enthalpy (kcal/mol) |
| --- | --- | --- | --- |
| phenyl | CN(C)C(C)(C)Cc1ccccc1 | C[C](C)N(C)C + [CH2]c1ccccc1 | 67.7 |
| tert-butyl | CN(C)C(C)(C)CC(C)(C)C | C[C](C)N(C)C + [CH2]C(C)(C)C | 74.6 |
| methyl | CCC(C)(C)N(C)C | [CH2]C + C[C](C)N(C)C | 78.9 |
| H | CN(C)C(C)(C)C | C[C](C)N(C)C + [CH3] | 80.3 |
| methylsulfonyl | CN(C)C(C)(C)CS(C)(=O)=O | C[C](C)N(C)C + [CH2]S(C)(=O)=O | 82.5 |

| substituent | molecule | product | bond dissociation enthalpy (kcal/mol) |
| --- | --- | --- | --- |
| cyclobutyl | O=[N+]([O-])c1ccc(C2CCC2)cc1 ((4-nitrophenyl)cyclobutane) | O=[N+]([O-])c1c[c]c(C2CCC2)cc1 + [H] | 112.7 |
| fluoromethyl | O=[N+]([O-])c1ccc(CF)cc1 | O=[N+]([O-])c1c[c]c(CF)cc1 + [H] | 113.4 |
| hydroxymethyl | O=[N+]([O-])c1ccc(CO)cc1 | O=[N+]([O-])c1c[c]c(CO)cc1 + [H] | 113.4 |
| aminomethyl | NCc1ccc([N+](=O)[O-])cc1 | NCc1[c]cc([N+](=O)[O-])cc1 + [H] | 113.8 |
| amino | Nc1ccc([N+](=O)[O-])cc1 | Nc1[c]cc([N+](=O)[O-])cc1 + [H] | 114.0 |